## Conformers, computed (gas phase, atoms numbered as in the SMILES, hydrogens last, machine-learned potential, ±0.1 kcal/mol)

### COC(=O)C=C=CCC(=O)O

conformer: shape | energy above the lowest (kcal/mol)
1: C1-O2-C3-O4 0°; O2-C3-C5-C6 -179°; C6-C7-C8-C9 -132°; C7-C8-C9-O10 -12°; C8-C9-O11-H19 178° | 0.00
2: C1-O2-C3-O4 0°; O2-C3-C5-C6 2°; C6-C7-C8-C9 134°; C7-C8-C9-O10 14°; C8-C9-O11-H19 -178° | 0.01
3: C1-O2-C3-O4 0°; O2-C3-C5-C6 2°; C6-C7-C8-C9 -122°; C7-C8-C9-O10 130°; C8-C9-O11-H19 -179° | 0.61
4: C1-O2-C3-O4 0°; O2-C3-C5-C6 180°; C6-C7-C8-C9 -118°; C7-C8-C9-O10 136°; C8-C9-O11-H19 -180° | 0.91

### COC(=O)C=C=COC(F)(F)F

1: C1-O2-C3-O4 1°; O2-C3-C5-C6 2°; C6-C7-O8-C9 -1°; C7-O8-C9-F10 -60° | 0.00
2: C1-O2-C3-O4 0°; O2-C3-C5-C6 1°; C6-C7-O8-C9 162°; C7-O8-C9-F10 -59° | 0.14
3: C1-O2-C3-O4 0°; O2-C3-C5-C6 178°; C6-C7-O8-C9 2°; C7-O8-C9-F10 -62° | 0.34
4: C1-O2-C3-O4 0°; O2-C3-C5-C6 177°; C6-C7-O8-C9 -170°; C7-O8-C9-F10 -61° | 0.46

### COC(=O)C=C=CSC

1: C1-O2-C3-O4 -1°; O2-C3-C5-C6 -5°; C6-C7-S8-C9 -4° | 0.00
2: C1-O2-C3-O4 0°; O2-C3-C5-C6 174°; C6-C7-S8-C9 -7° | 0.18

### COC(=O)C=C=Cc1ccc(C(F)(F)F)cc1

1: C1-O2-C3-O4 0°; O2-C3-C5-C6 1°; C6-C7-C8-C9 2°; C10-C11-C12-F13 -76° | 0.00
2: C1-O2-C3-O4 0°; O2-C3-C5-C6 -2°; C6-C7-C8-C9 179°; C10-C11-C12-F13 148° | 0.03
3: C1-O2-C3-O4 0°; O2-C3-C5-C6 -2°; C6-C7-C8-C9 -2°; C10-C11-C12-F13 -93° | 0.06
4: C1-O2-C3-O4 1°; O2-C3-C5-C6 179°; C6-C7-C8-C9 -7°; C10-C11-C12-F13 -51° | 0.32
5: C1-O2-C3-O4 0°; O2-C3-C5-C6 179°; C6-C7-C8-C9 -3°; C10-C11-C12-F13 34° | 0.33

### COC(=O)C=C=Cc1ccc(C)cc1

1: C1-O2-C3-O4 0°; O2-C3-C5-C6 0°; C6-C7-C8-C9 -175° | 0.00
2: C1-O2-C3-O4 0°; O2-C3-C5-C6 -2°; C6-C7-C8-C9 0° | 0.00
3: C1-O2-C3-O4 -1°; O2-C3-C5-C6 -2°; C6-C7-C8-C9 176° | 0.01
4: C1-O2-C3-O4 0°; O2-C3-C5-C6 179°; C6-C7-C8-C9 -5° | 0.37

### COC=C=CC(=O)O

1: C1-O2-C3-C4 -2°; C4-C5-C6-O7 178°; C5-C6-O8-H14 180° | 0.00
2: C1-O2-C3-C4 3°; C4-C5-C6-O7 3°; C5-C6-O8-H14 -180° | 0.34
3: C1-O2-C3-C4 0°; C4-C5-C6-O7 177°; C5-C6-O8-H14 -1° | 1.96